Effects of one substituent (calculated, isolated molecules, 298.15 K, from a machine-learned potential, ±0.5 kcal/mol):

**Bond dissociation enthalpy**

substituent: molecule, product, bond dissociation enthalpy (kcal/mol)
H: CCCSSC, CCC[S] + C[S], 64.6
ethyl: CCCSSCCC, CCC[S] + CCC[S], 65.9
difluoromethyl: CCCSSCC(F)F, CCC[S] + FC(F)C[S], 65.9
aminomethyl: CCCSSCCN, CCC[S] + NCC[S], 66.0
carboxy: CCCSSCC(=O)O, CCC[S] + O=C(O)C[S], 66.9
cyanomethyl: CCCSSCCC#N, CCC[S] + N#CCC[S], 66.9
methylsulfonyl: CCCSSCS(C)(=O)=O, CCC[S] + CS(=O)(=O)C[S], 67.7

vinyl: C=CC(C)CC#N, C=C[C](C)CC#N + [H], 84.6
carboxy: CC(CC#N)C(=O)O, C[C](CC#N)C(=O)O + [H], 92.0
carbamoyl: CC(CC#N)C(N)=O, C[C](CC#N)C(N)=O + [H], 93.0
methoxy: COC(C)CC#N, CO[C](C)CC#N + [H], 95.6
isopropyl: CC(C)C(C)CC#N, C[C](CC#N)C(C)C + [H], 97.8
bromo: CC(Br)CC#N, C[C](Br)CC#N + [H], 98.2
benzyl: CC(CC#N)Cc1ccccc1, C[C](CC#N)Cc1ccccc1 + [H], 98.6
H: CCCC#N, C[CH]CC#N + [H], 100.2

**Proton affinity**

substituent: molecule, product, proton affinity (kcal/mol)
methoxy: COCOC(=O)CON=O, COCOC(=[OH+])CON=O, 196.8
carboxy: O=NOCC(=O)OCC(=O)O, O=NOCC(=[OH+])OCC(=O)O, 197.1
ethynyl: C#CCOC(=O)CON=O, C#CCOC(=[OH+])CON=O, 197.3
H: COC(=O)CON=O, COC(=[OH+])CON=O, 197.6
acetoxy: CC(=O)OCOC(=O)CON=O, CC(=O)OCOC(=[OH+])CON=O, 199.6
ethyl: CCCOC(=O)CON=O, CCCOC(=[OH+])CON=O, 200.9